A distorted molecule: calculated positions (Å), displacements from the relaxed shape (Å), forces (eV/Å, ±0.009) and work on the way back, half of force times distance (eV); atoms in the order of the SMILES, hydrogens last

## COC(=O)CCc1ccc(C)cc1

27
positions, displacements, forces, work
C 2.45 -2.55 -1.89 0.00 0.00 0.00 0.00 -0.01 -0.01 0.00
O 1.76 -2.52 -0.63 0.00 0.00 0.00 -0.02 0.00 0.03 0.00
C 0.43 -2.39 -0.74 0.00 0.00 0.00 -0.08 0.11 -0.06 0.00
O -0.14 -2.29 -1.79 0.00 0.00 0.00 0.00 -0.01 0.01 0.00
C -0.24 -2.42 0.61 0.00 0.00 0.00 0.82 -0.08 0.64 0.00
C -1.41 -1.49 0.74 0.06 0.03 0.09 -2.68 -1.32 -4.11 0.29
C -1.10 -0.06 0.58 0.00 0.00 0.00 0.61 0.79 0.68 0.00
C -0.73 0.63 1.73 0.00 0.00 0.00 0.06 0.32 -0.02 0.00
C -0.34 1.96 1.67 0.00 0.00 0.00 -0.01 0.08 0.05 0.00
C -0.32 2.65 0.46 0.00 0.00 0.00 0.01 -0.03 0.03 0.00
C 0.07 4.10 0.40 0.00 0.00 0.00 -0.02 -0.01 -0.02 0.00
C -0.69 1.96 -0.69 0.00 0.00 0.00 -0.04 -0.02 0.01 0.00
C -1.08 0.62 -0.63 0.00 0.00 0.00 -0.03 -0.16 0.00 0.00
H 2.13 -3.41 -2.47 0.00 0.00 0.00 0.00 0.01 -0.01 0.00
H 3.51 -2.62 -1.64 0.00 0.00 0.00 -0.01 0.00 0.00 0.00
H 2.25 -1.64 -2.45 0.00 0.00 0.00 0.00 -0.01 0.01 0.00
H -0.53 -3.46 0.79 0.00 0.00 0.00 -0.08 0.07 0.01 0.00
H 0.48 -2.14 1.38 0.00 0.00 0.00 0.29 -0.22 -0.04 0.00
H -2.13 -1.78 -0.17 0.00 0.00 0.00 1.34 0.54 1.78 0.00
H -2.01 -1.71 1.58 0.00 0.00 0.00 -0.19 -0.04 1.06 0.00
H -0.74 0.12 2.69 0.00 0.00 0.00 0.02 0.01 -0.03 0.00
H -0.05 2.48 2.58 0.00 0.00 0.00 0.00 0.01 0.00 0.00
H -0.80 4.74 0.54 0.00 0.00 0.00 0.00 0.00 0.00 0.00
H 0.80 4.34 1.17 0.00 0.00 0.00 0.01 0.01 0.02 0.00
H 0.51 4.35 -0.57 0.00 0.00 0.00 0.00 0.01 0.00 0.00
H -0.68 2.47 -1.65 0.00 0.00 0.00 0.00 -0.02 0.01 0.00
H -1.35 0.10 -1.54 0.00 0.00 0.00 0.00 -0.02 -0.02 0.00

Sum of the work: 0.29 eV. Energy above the relaxed shape: 0.30 eV